Calculated bond dissociation enthalpies (isolated molecules, 298.15 K, machine-learned potential, ±0.5 kcal/mol)

**CC(CCN(C)C)N(C)C**

bond: radicals formed | bond dissociation enthalpy (kcal/mol)
- C-H: [CH2]C(CCN(C)C)N(C)C + [H] | 101.5
- C-H: CC([CH]CN(C)C)N(C)C + [H] | 98.5
- C-H: [CH2]N(C)CCC(C)N(C)C + [H] | 92.4
- C-H: CC(C[CH]N(C)C)N(C)C + [H] | 92.1
- C-H: C[C](CCN(C)C)N(C)C + [H] | 91.9
- C-H: [CH2]N(C)C(C)CCN(C)C + [H] | 91.3
- C-C: [CH3] + CN(C)[CH]CCN(C)C | 81.0
- C-C: [CH2]C(C)N(C)C + [CH2]N(C)C | 81.0
- C-C: C[CH]N(C)C + [CH2]CN(C)C | 80.2
- C-N: [CH2]CC(C)N(C)C + C[N]C | 79.3
- C-N: C[CH]CCN(C)C + C[N]C | 77.4
- C-N: C[N]CCC(C)N(C)C + [CH3] | 77.4
- C-N: C[N]C(C)CCN(C)C + [CH3] | 76.0

**CC(CCN(C)C)N[N+](=O)[O-]**

- N-H: CC(CCN(C)C)[N][N+](=O)[O-] + [H] | 102.6
- C-H: [CH2]C(CCN(C)C)N[N+](=O)[O-] + [H] | 102.5
- C-H: CC([CH]CN(C)C)N[N+](=O)[O-] + [H] | 99.6
- C-H: [CH2]N(C)CCC(C)N[N+](=O)[O-] + [H] | 95.0
- C-N: C[CH]CCN(C)C + [NH][N+](=O)[O-] | 95.0
- C-H: C[C](CCN(C)C)N[N+](=O)[O-] + [H] | 94.4
- C-H: CC(C[CH]N(C)C)N[N+](=O)[O-] + [H] | 93.4
- C-C: C[CH]N[N+](=O)[O-] + [CH2]CN(C)C | 87.4
- C-C: [CH2]C(C)N[N+](=O)[O-] + [CH2]N(C)C | 85.3
- C-C: [CH3] + CN(C)CC[CH]N[N+](=O)[O-] | 83.2
- C-N: [CH2]CC(C)N[N+](=O)[O-] + C[N]C | 82.6
- C-N: C[N]CCC(C)N[N+](=O)[O-] + [CH3] | 78.7
- N-N: CC([NH])CCN(C)C + O=[N+][O-] | 54.4

**CC(CCN(C)C)P(=O)(O)O**

- O-P: CC(CCN(C)C)[P](=O)O + [OH] | 121.9
- O-H: CC(CCN(C)C)P([O])(=O)O + [H] | 106.4
- C-H: [CH2]C(CCN(C)C)P(=O)(O)O + [H] | 101.2
- C-P: C[CH]CCN(C)C + O=[P](O)O | 98.3
- C-H: CC([CH]CN(C)C)P(=O)(O)O + [H] | 97.1
- C-H: [CH2]N(C)CCC(C)P(=O)(O)O + [H] | 96.5
- C-H: C[C](CCN(C)C)P(=O)(O)O + [H] | 96.2
- C-C: C[CH]P(=O)(O)O + [CH2]CN(C)C | 95.2
- C-H: CC(C[CH]N(C)C)P(=O)(O)O + [H] | 94.5
- C-C: [CH2]C(C)P(=O)(O)O + [CH2]N(C)C | 88.8
- C-C: [CH3] + CN(C)CC[CH]P(=O)(O)O | 88.1
- C-N: [CH2]CC(C)P(=O)(O)O + C[N]C | 87.6
- C-N: C[N]CCC(C)P(=O)(O)O + [CH3] | 81.3

**CC(CCO)OP(=O)(O)O**

- O-P: CC(CCO)O[P](=O)O + [OH] | 125.1
- O-P: CC([O])CCO + O=[P](O)O | 117.9
- O-H: CC(CCO)OP([O])(=O)O + [H] | 116.9
- O-H: CC(CC[O])OP(=O)(O)O + [H] | 108.7
- C-H: [CH2]C(CCO)OP(=O)(O)O + [H] | 103.3
- C-H: CC([CH]CO)OP(=O)(O)O + [H] | 100.8
- C-O: C[CH]CCO + [O]P(=O)(O)O | 100.1
- C-O: [CH2]CC(C)OP(=O)(O)O + [OH] | 98.8
- C-H: C[C](CCO)OP(=O)(O)O + [H] | 98.7
- C-H: CC(C[CH]O)OP(=O)(O)O + [H] | 97.0
- C-C: C[CH]OP(=O)(O)O + [CH2]CO | 95.1
- C-C: [CH2]C(C)OP(=O)(O)O + [CH2]O | 93.0
- C-C: [CH3] + O=P(O)(O)O[CH]CCO | 91.5

**CC(CCO)OS(=O)(=O)O**

- O-H: CC(CCO)OS([O])(=O)=O + [H] | 111.8
- O-H: CC(CC[O])OS(=O)(=O)O + [H] | 108.4
- C-H: [CH2]C(CCO)OS(=O)(=O)O + [H] | 103.6
- C-H: CC([CH]CO)OS(=O)(=O)O + [H] | 100.8
- C-O: [CH2]CC(C)OS(=O)(=O)O + [OH] | 99.2
- O-S: CC(CCO)O[S](=O)=O + [OH] | 97.5
- C-H: C[C](CCO)OS(=O)(=O)O + [H] | 97.4
- C-O: C[CH]CCO + [O]S(=O)(=O)O | 97.2
- C-H: CC(C[CH]O)OS(=O)(=O)O + [H] | 96.4
- C-C: C[CH]OS(=O)(=O)O + [CH2]CO | 96.1
- C-C: [CH2]C(C)OS(=O)(=O)O + [CH2]O | 92.7
- C-C: [CH3] + O=S(=O)(O)O[CH]CCO | 91.9
- O-S: CC([O])CCO + O=[S](=O)O | 89.7

**CC(CCS(C)(=O)=O)C(=O)O**

- O-H: CC(CCS(C)(=O)=O)C([O])=O + [H] | 110.3
- C-O: CC([C]=O)CCS(C)(=O)=O + [OH] | 110.3
- C-H: [CH2]S(=O)(=O)CCC(C)C(=O)O + [H] | 104.3
- C-H: [CH2]C(CCS(C)(=O)=O)C(=O)O + [H] | 103.2
- C-H: CC(C[CH]S(C)(=O)=O)C(=O)O + [H] | 101.1
- C-H: CC([CH]CS(C)(=O)=O)C(=O)O + [H] | 97.5
- C-C: [CH2]C(C)C(=O)O + [CH2]S(C)(=O)=O | 94.1
- C-C: C[CH]CCS(C)(=O)=O + O=[C]O | 92.4
- C-H: C[C](CCS(C)(=O)=O)C(=O)O + [H] | 89.6
- C-C: [CH3] + CS(=O)(=O)CC[CH]C(=O)O | 83.4
- C-C: C[CH]C(=O)O + [CH2]CS(C)(=O)=O | 81.9
- C-S: [CH2]CC(C)C(=O)O + C[S](=O)=O | 73.2
- C-S: CC(CC[S](=O)=O)C(=O)O + [CH3] | 72.6

**CC(CCS(C)(=O)=O)C(C)(C)C**

- C-H: [CH2]S(=O)(=O)CCC(C)C(C)(C)C + [H] | 104.5
- C-H: [CH2]C(C)(C)C(C)CCS(C)(=O)=O + [H] | 101.2
- C-H: [CH2]C(CCS(C)(=O)=O)C(C)(C)C + [H] | 100.1
- C-H: CC(C[CH]S(C)(=O)=O)C(C)(C)C + [H] | 99.4
- C-H: C[C](CCS(C)(=O)=O)C(C)(C)C + [H] | 96.6
- C-H: CC([CH]CS(C)(=O)=O)C(C)(C)C + [H] | 95.6
- C-C: [CH2]C(C)C(C)(C)C + [CH2]S(C)(=O)=O | 91.7
- C-C: [CH3] + CC(C)(C)[CH]CCS(C)(=O)=O | 86.5
- C-C: C[CH]C(C)(C)C + [CH2]CS(C)(=O)=O | 85.2
- C-C: C[C](C)C(C)CCS(C)(=O)=O + [CH3] | 84.2
- C-C: C[CH]CCS(C)(=O)=O + C[C](C)C | 82.5
- C-S: [CH2]CC(C)C(C)(C)C + C[S](=O)=O | 72.1
- C-S: CC(CC[S](=O)=O)C(C)(C)C + [CH3] | 71.3

**CC(CCS(C)(=O)=O)C(F)(F)F**

- C-F: CC(CCS(C)(=O)=O)[C](F)F + [F] | 127.4
- C-H: [CH2]S(=O)(=O)CCC(C)C(F)(F)F + [H] | 104.9
- C-H: [CH2]C(CCS(C)(=O)=O)C(F)(F)F + [H] | 102.4
- C-H: CC(C[CH]S(C)(=O)=O)C(F)(F)F + [H] | 100.1
- C-C: C[CH]CCS(C)(=O)=O + F[C](F)F | 99.6
- C-H: C[C](CCS(C)(=O)=O)C(F)(F)F + [H] | 99.2
- C-H: CC([CH]CS(C)(=O)=O)C(F)(F)F + [H] | 97.7
- C-C: [CH2]C(C)C(F)(F)F + [CH2]S(C)(=O)=O | 92.7
- C-C: [CH3] + CS(=O)(=O)CC[CH]C(F)(F)F | 91.6
- C-C: C[CH]C(F)(F)F + [CH2]CS(C)(=O)=O | 88.6
- C-S: CC(CC[S](=O)=O)C(F)(F)F + [CH3] | 71.9
- C-S: [CH2]CC(C)C(F)(F)F + C[S](=O)=O | 71.4